Computed conformers (gas phase, atoms numbered as in the SMILES, hydrogens last, ±0.004 eV)

CC(=O)N[C@@H]1CO[C@@H](C(F)(F)F)C1:

conformer  shape                                                    ΔE (eV)
1          C1-C2-N4-C5 -175°; C2-N4-C5-C6 -174°; O7-C8-C9-F10 179°  0.000
2          C1-C2-N4-C5 175°; C2-N4-C5-C6 -76°; O7-C8-C9-F10 179°    0.036
3          C1-C2-N4-C5 -178°; C2-N4-C5-C6 64°; O7-C8-C9-F10 179°    0.072
4          C1-C2-N4-C5 -173°; C2-N4-C5-C6 -65°; O7-C8-C9-F10 -58°   0.099
5          C1-C2-N4-C5 -176°; C2-N4-C5-C6 -165°; O7-C8-C9-F10 62°   0.101

CC(C)[C@@H](N)CCCl:

conformer  shape                                                                       ΔE (eV)
1          C1-C2-C4-N5 62°; C2-C4-N5-H17 -65°; C2-C4-C6-C7 166°; C4-C6-C7-Cl8 -69°     0.000
2          C1-C2-C4-N5 -68°; C2-C4-N5-H17 55°; C2-C4-C6-C7 167°; C4-C6-C7-Cl8 -69°     0.017
3          C1-C2-C4-N5 63°; C2-C4-N5-H17 -61°; C2-C4-C6-C7 166°; C4-C6-C7-Cl8 179°     0.022
4          C1-C2-C4-N5 -69°; C2-C4-N5-H17 61°; C2-C4-C6-C7 167°; C4-C6-C7-Cl8 179°     0.035
5          C1-C2-C4-N5 -175°; C2-C4-N5-H17 -62°; C2-C4-C6-C7 -56°; C4-C6-C7-Cl8 -176°  0.038

C#C[C@@H]1C[C@@H]1/C=C/C1CCC1:

conformer  shape                               ΔE (eV)
1          C4-C5-C6-C7 145°; C6-C7-C8-C9 127°  0.000
2          C4-C5-C6-C7 25°; C6-C7-C8-C9 127°   0.049
3          C4-C5-C6-C7 19°; C6-C7-C8-C9 123°   0.051
4          C4-C5-C6-C7 25°; C6-C7-C8-C9 9°     0.060